Calculated geometry and vibrations (gas phase, Å, at the energy minimum):

**NCc1coc(Cl)n1, C4H5ClN2O**

13
C4H5ClN2O
H 0.637 0.402 2.325
C -0.573 -1.955 0.650
Cl -1.292 -3.484 0.673
N -0.302 -1.236 -0.379
C 0.717 1.038 -0.712
H -1.087 1.955 -0.950
C 0.274 -0.083 0.168
N -0.338 1.614 -1.538
O -0.250 -1.427 1.843
C 0.297 -0.209 1.511
H 1.155 1.824 -0.098
H -0.740 0.886 -2.117
H 1.502 0.676 -1.377

Frequencies (harmonic, cm-1): 76, 123, 194, 260, 301, 387, 437, 499, 642, 689, 740, 774, 891, 914, 964, 1003, 1110, 1123, 1158, 1199, 1285, 1336, 1378, 1399, 1490, 1563, 1640, 1671, 3061, 3108, 3302, 3499, 3583
Zero-point energy: 59.8 kcal/mol
Entropy at 298.15 K (vibrations below 60 cm^-1 counted as 60): 361.0 J/(mol K)
Rotational constants (GHz): 4.425, 0.971, 0.829

**NCc1coc(N)n1, C4H7N3O**

15
C4H7N3O
H 1.814 -2.598 1.110
N 0.128 -0.744 0.512
H -1.632 2.067 -0.246
C 0.916 1.118 -0.446
C -0.193 0.539 0.051
H -2.515 -0.717 -0.253
H -2.318 0.200 -1.569
C -1.593 1.046 0.133
H 1.147 2.067 -0.887
C 1.390 -0.851 0.261
H 3.164 -1.723 0.609
N 2.196 -1.941 0.452
N -2.571 0.236 -0.590
O 1.964 0.221 -0.315
H -1.898 1.080 1.179

Frequencies (harmonic, cm-1): 81, 134, 219, 280, 299, 337, 418, 460, 582, 621, 679, 728, 765, 784, 891, 925, 969, 1006, 1104, 1114, 1144, 1168, 1243, 1325, 1376, 1397, 1455, 1490, 1616, 1650, 1671, 1696, 3057, 3105, 3306, 3494, 3576, 3588, 3700
Zero-point energy: 76.4 kcal/mol
Entropy at 298.15 K (vibrations below 60 cm^-1 counted as 60): 358.0 J/(mol K)
Rotational constants (GHz): 5.038, 1.375, 1.144

**NCc1coc(O)n1, C4H6N2O2**

14
C4H6N2O2
O 1.197 0.452 2.934
C -0.364 0.181 -0.098
H -0.774 2.367 -0.360
H -1.355 0.086 -1.965
H 0.880 -0.691 -2.325
C 0.576 0.504 1.763
H -1.609 -1.309 -0.934
N 0.173 -1.334 -1.991
H 1.396 -0.475 3.098
N 0.280 -0.465 0.969
H 0.640 -1.957 -1.345
C -0.396 1.504 0.153
O 0.217 1.728 1.375
C -0.860 -0.593 -1.272

Frequencies (harmonic, cm-1): 81, 136, 221, 291, 335, 419, 434, 484, 612, 685, 736, 756, 782, 891, 918, 992, 1014, 1108, 1120, 1164, 1210, 1256, 1328, 1377, 1398, 1490, 1508, 1648, 1668, 1672, 3059, 3107, 3306, 3497, 3580, 3829
Zero-point energy: 68.8 kcal/mol
Entropy at 298.15 K (vibrations below 60 cm^-1 counted as 60): 352.8 J/(mol K)
Rotational constants (GHz): 5.095, 1.376, 1.146

**NCc1coc(S)n1, C4H6N2OS**

14
C4H6N2OS
H -2.353 -0.728 0.706
C 0.351 -1.800 -0.490
C -0.440 0.125 -0.087
H -0.341 2.024 -1.010
N 0.676 -0.555 -0.586
H -1.415 1.949 0.374
S 1.267 -3.212 -0.935
O -0.872 -2.039 0.025
N 0.607 2.185 0.824
H 2.308 -2.479 -1.341
C -1.368 -0.780 0.282
H 1.504 1.870 0.477
C -0.450 1.615 -0.006
H 0.528 1.826 1.768

Frequencies (harmonic, cm-1): 75, 120, 186, 224, 250, 284, 370, 429, 484, 638, 694, 736, 766, 889, 909, 918, 978, 1005, 1108, 1119, 1156, 1207, 1281, 1339, 1377, 1399, 1490, 1555, 1642, 1671, 2727, 3060, 3108, 3303, 3497, 3580
Zero-point energy: 65.2 kcal/mol
Entropy at 298.15 K (vibrations below 60 cm^-1 counted as 60): 371.3 J/(mol K)
Rotational constants (GHz): 4.368, 0.973, 0.830

**NCc1nc(C(F)(F)F)co1, C5H5F3N2O**

16
C5H5F3N2O
N 0.398 -0.331 -0.203
H -1.750 1.924 -1.296
F 1.673 0.511 -2.757
O -1.212 1.026 0.514
C 0.377 0.213 -2.655
C -1.099 1.210 -0.831
H 0.033 0.541 2.851
H 1.766 -0.976 2.185
H 0.696 -2.153 1.926
N 0.869 -1.331 2.489
C -0.279 0.085 0.813
H -1.123 -0.735 2.566
C -0.125 0.389 -1.268
F 0.225 -1.041 -3.083
F -0.292 1.013 -3.494
C -0.158 -0.343 2.242

Frequencies (harmonic, cm-1): 37, 62, 113, 114, 194, 220, 275, 355, 413, 415, 463, 555, 587, 655, 720, 726, 765, 816, 914, 919, 972, 986, 1131, 1138, 1157, 1200, 1202, 1207, 1228, 1319, 1398, 1401, 1412, 1486, 1625, 1662, 1682, 3057, 3096, 3309, 3513, 3590
Zero-point energy: 68.7 kcal/mol
Entropy at 298.15 K (vibrations below 60 cm^-1 counted as 60): 416.5 J/(mol K)
Rotational constants (GHz): 2.333, 0.644, 0.557

**NCc1ncco1, C4H6N2O**

13
C4H6N2O
H 0.046 2.095 -0.640
H -1.146 1.769 0.591
N -1.661 1.114 -1.317
O 1.048 0.275 1.076
H 1.036 -2.871 0.271
C -0.664 1.345 -0.291
C 1.558 -0.983 1.248
C 0.095 0.124 0.124
H -1.215 0.721 -2.135
H -2.308 0.404 -1.000
H 2.343 -1.095 1.971
C 0.905 -1.814 0.412
N -0.038 -1.084 -0.309

Frequencies (harmonic, cm-1): 50, 180, 209, 276, 446, 620, 674, 711, 763, 873, 914, 924, 930, 969, 1100, 1129, 1149, 1166, 1198, 1228, 1353, 1398, 1422, 1489, 1571, 1623, 1682, 3055, 3094, 3276, 3307, 3510, 3584
Zero-point energy: 65.6 kcal/mol
Entropy at 298.15 K (vibrations below 60 cm^-1 counted as 60): 335.4 J/(mol K)
Rotational constants (GHz): 7.551, 2.029, 1.629